# Tautomers (calculated, isolated molecules, 298.15 K, ±0.6 kcal/mol)

tautomer A: tautomer B; ΔH (A to B) (kcal/mol); ΔG (A to B) (kcal/mol)
O=Cc1cccc(C(O)=C=[N+]([O-])O)c1: O=Cc1cccc(C(=O)C[N+](=O)[O-])c1; -47.2; -46.7
O=Cc1cccc(C(=O)C=[N+]([O-])O)c1: O=Cc1cccc(C(=O)C[N+](=O)[O-])c1; -2.6; -3.8
O=Cc1cccc(C(O)=C[N+](=O)[O-])c1: O=Cc1cccc(C(=O)C[N+](=O)[O-])c1; 0.7; -0.3
C#CCN=C(O)c1cccc(C#N)c1: C#CCNC(=O)c1cccc(C#N)c1; -11.7; -12.5
C#CCN=C(O)c1cccc(C(=O)O)c1: C#CCNC(=O)c1cccc(C(=O)O)c1; -12.5; -13.3